**Electron affinities of radicals, computed (isolated molecules, 298.15 K, machine-learned potential, ±0.02 eV)**

radical                     anion                        electron affinity (eV)
N#Cc1ccc([CH]C(=O)CBr)cc1   N#Cc1ccc([CH-]C(=O)CBr)cc1   2.986
N#Cc1ccc(CC(=O)[CH]Br)cc1   N#Cc1ccc(CC(=O)[CH-]Br)cc1   2.611
N#Cc1ccc([CH]C(=O)CC=O)cc1  N#Cc1ccc([CH-]C(=O)CC=O)cc1  3.054
N#Cc1ccc(CC(=O)[CH]C=O)cc1  N#Cc1ccc(CC(=O)[CH-]C=O)cc1  3.460
N#Cc1ccc([CH]C(=O)CCCl)cc1  N#Cc1ccc([CH-]C(=O)CCCl)cc1  2.878
N#Cc1ccc([CH]C(=O)CO)cc1    N#Cc1ccc([CH-]C(=O)CO)cc1    2.983
N#Cc1ccc(CC(=O)[CH]O)cc1    N#Cc1ccc(CC(=O)[CH-]O)cc1    2.001
N#Cc1ccc(CC(=O)C[O])cc1     N#Cc1ccc(CC(=O)C[O-])cc1     2.935